Conformers, computed (isolated molecules, atoms numbered as in the SMILES, hydrogens last, from a machine-learned potential, ±0.1 kcal/mol):

**C=CC/C=C\COC(C)=O**

| conformer | shape | relative energy (kcal/mol) |
| --- | --- | --- |
| 1 | C1-C2-C3-C4 -10°; C2-C3-C4-C5 105°; C4-C5-C6-O7 118°; C5-C6-O7-C8 -85°; C6-O7-C8-C9 176° | 0.00 |
| 2 | C1-C2-C3-C4 -116°; C2-C3-C4-C5 -110°; C4-C5-C6-O7 -116°; C5-C6-O7-C8 85°; C6-O7-C8-C9 -176° | 0.27 |
| 3 | C1-C2-C3-C4 -11°; C2-C3-C4-C5 106°; C4-C5-C6-O7 119°; C5-C6-O7-C8 178°; C6-O7-C8-C9 179° | 0.98 |
| 4 | C1-C2-C3-C4 -118°; C2-C3-C4-C5 -118°; C4-C5-C6-O7 123°; C5-C6-O7-C8 178°; C6-O7-C8-C9 179° | 1.05 |
| 5 | C1-C2-C3-C4 -115°; C2-C3-C4-C5 -111°; C4-C5-C6-O7 -121°; C5-C6-O7-C8 -178°; C6-O7-C8-C9 -180° | 1.06 |

**O=C(F)C(=O)S**

| conformer | shape | relative energy (kcal/mol) |
| --- | --- | --- |
| 1 | O1-C2-C4-O5 -179°; C2-C4-S6-H7 -1° | 0.00 |
| 2 | O1-C2-C4-O5 0°; C2-C4-S6-H7 -180° | 1.38 |

7
O=C(F)C(=O)S conformer 1, 0.00 kcal/mol
O 0.01 -0.75 -1.48
C 0.39 -0.76 -0.36
F 1.18 -1.70 0.12
C 0.06 0.29 0.72
O 0.51 0.19 1.83
S -1.01 1.59 0.22
H -1.13 1.15 -1.04

7
O=C(F)C(=O)S conformer 2, 1.38 kcal/mol
O -1.84 1.12 -0.60
C -0.71 0.89 -0.42
F 0.26 1.77 -0.71
C -0.13 -0.41 0.16
O -0.86 -1.30 0.47
S 1.63 -0.41 0.29
H 1.64 -1.65 0.80

**CP(C)[C@H](COc1nnns1)NO**

| conformer | shape | relative energy (kcal/mol) |
| --- | --- | --- |
| 1 | C1-P2-C4-C5 -70°; P2-C4-C5-O6 170°; C4-C5-O6-C7 93°; C5-O6-C7-N8 4°; P2-C4-N12-O13 57°; hydrogen bond O13-H···N8 2.05 Å | 0.00 |
| 2 | C1-P2-C4-C5 -167°; P2-C4-C5-O6 -63°; C4-C5-O6-C7 -179°; C5-O6-C7-N8 -1°; P2-C4-N12-O13 -175° | 2.00 |
| 3 | C1-P2-C4-C5 -61°; P2-C4-C5-O6 -170°; C4-C5-O6-C7 -71°; C5-O6-C7-N8 -9°; P2-C4-N12-O13 -167° | 3.15 |
| 4 | C1-P2-C4-C5 33°; P2-C4-C5-O6 171°; C4-C5-O6-C7 -81°; C5-O6-C7-N8 -3°; P2-C4-N12-O13 -77° | 3.40 |
| 5 | C1-P2-C4-C5 33°; P2-C4-C5-O6 172°; C4-C5-O6-C7 -178°; C5-O6-C7-N8 1°; P2-C4-N12-O13 -76° | 3.62 |

**CC(=O)O/C=C/C=N/CO**

| conformer | shape | relative energy (kcal/mol) |
| --- | --- | --- |
| 1 | C1-C2-O4-C5 179°; C2-O4-C5-C6 180°; C5-C6-C7-N8 -180°; C7-N8-C9-O10 -126°; N8-C9-O10-H19 -47° | 0.00 |
| 2 | C1-C2-O4-C5 -179°; C2-O4-C5-C6 -178°; C5-C6-C7-N8 -179°; C7-N8-C9-O10 1°; N8-C9-O10-H19 180° | 0.32 |
| 3 | C1-C2-O4-C5 180°; C2-O4-C5-C6 -180°; C5-C6-C7-N8 -180°; C7-N8-C9-O10 179°; N8-C9-O10-H19 3° | 1.37 |
| 4 | C1-C2-O4-C5 -179°; C2-O4-C5-C6 -176°; C5-C6-C7-N8 13°; C7-N8-C9-O10 -124°; N8-C9-O10-H19 -46° | 2.65 |
| 5 | C1-C2-O4-C5 -179°; C2-O4-C5-C6 -177°; C5-C6-C7-N8 5°; C7-N8-C9-O10 180°; N8-C9-O10-H19 1° | 4.30 |

19
CC(=O)O/C=C/C=N/CO conformer 1, 0.00 kcal/mol
C 3.60 2.43 0.62
C 2.65 1.36 1.05
O 2.74 0.67 2.02
O 1.62 1.26 0.15
C 0.66 0.31 0.40
C -0.37 0.17 -0.43
C -1.38 -0.84 -0.18
N -2.37 -1.00 -0.96
C -3.32 -2.03 -0.61
O -3.49 -2.92 -1.69
H 3.07 3.38 0.58
H 4.42 2.48 1.33
H 3.96 2.21 -0.38
H 0.82 -0.28 1.29
H -0.48 0.80 -1.31
H -1.25 -1.46 0.71
H -4.26 -1.54 -0.35
H -2.99 -2.64 0.23
H -3.62 -2.38 -2.47

19
CC(=O)O/C=C/C=N/CO conformer 2, 0.32 kcal/mol
C -0.31 0.39 -4.37
C -0.62 0.80 -2.96
O -1.32 1.71 -2.63
O 0.01 -0.03 -2.08
C -0.19 0.22 -0.74
C 0.43 -0.54 0.17
C 0.23 -0.30 1.58
N 0.83 -1.02 2.44
C 0.62 -0.76 3.84
O -0.28 0.31 4.07
H -0.76 -0.58 -4.56
H -0.70 1.12 -5.06
H 0.77 0.29 -4.49
H -0.85 1.04 -0.52
H 1.09 -1.34 -0.13
H -0.44 0.51 1.87
H 1.60 -0.54 4.27
H 0.25 -1.69 4.28
H -0.37 0.41 5.02

19
CC(=O)O/C=C/C=N/CO conformer 3, 1.37 kcal/mol
C 3.41 2.64 -0.76
C 2.68 1.67 0.11
O 3.02 1.26 1.18
O 1.51 1.28 -0.50
C 0.73 0.38 0.17
C -0.41 -0.04 -0.38
C -1.25 -0.99 0.32
N -2.35 -1.41 -0.18
C -3.11 -2.36 0.59
O -4.29 -2.68 -0.10
H 3.64 2.17 -1.72
H 2.79 3.50 -0.95
H 4.33 2.93 -0.26
H 1.11 0.07 1.13
H -0.74 0.31 -1.35
H -0.90 -1.33 1.30
H -2.53 -3.27 0.75
H -3.38 -1.93 1.56
H -4.24 -2.21 -0.93

19
CC(=O)O/C=C/C=N/CO conformer 4, 2.65 kcal/mol
C 3.91 1.39 0.77
C 2.80 0.65 0.09
O 2.91 -0.13 -0.81
O 1.60 0.99 0.66
C 0.48 0.38 0.16
C -0.72 0.75 0.62
C -1.95 0.12 0.13
N -1.95 -0.96 -0.55
C -3.23 -1.45 -1.00
O -3.42 -2.77 -0.57
H 3.89 1.19 1.83
H 3.76 2.46 0.63
H 4.86 1.09 0.34
H 0.64 -0.37 -0.59
H -0.80 1.54 1.35
H -2.88 0.62 0.38
H -4.07 -0.87 -0.60
H -3.24 -1.39 -2.09
H -2.60 -3.25 -0.75

**CC(=O)O[C@H]1C[C@@H]1/C=C/C(F)(F)F**

| conformer | shape | relative energy (kcal/mol) |
| --- | --- | --- |
| 1 | C1-C2-O4-C5 -179°; C2-O4-C5-C6 -153°; C6-C7-C8-C9 16°; C8-C9-C10-F11 -1° | 0.00 |
| 2 | C1-C2-O4-C5 179°; C2-O4-C5-C6 -161°; C6-C7-C8-C9 -106°; C8-C9-C10-F11 121° | 0.20 |
| 3 | C1-C2-O4-C5 178°; C2-O4-C5-C6 90°; C6-C7-C8-C9 12°; C8-C9-C10-F11 -123° | 0.69 |
| 4 | C1-C2-O4-C5 179°; C2-O4-C5-C6 91°; C6-C7-C8-C9 -87°; C8-C9-C10-F11 -120° | 1.17 |

**CN(N)c1ccccc1**

| conformer | shape | relative energy (kcal/mol) |
| --- | --- | --- |
| 1 | C1-N2-N3-H13 -103°; C1-N2-C4-C5 -17° | 0.00 |
| 2 | C1-N2-N3-H13 -46°; C1-N2-C4-C5 -17° | 0.36 |
| 3 | C1-N2-N3-H13 60°; C1-N2-C4-C5 116° | 3.43 |

19
CN(N)c1ccccc1 conformer 1, 0.00 kcal/mol
C 2.46 -0.20 -0.30
N 1.27 0.54 -0.65
N 1.48 1.94 -0.56
C 0.04 0.06 -0.19
C -0.10 -1.27 0.26
C -1.33 -1.75 0.66
C -2.46 -0.95 0.64
C -2.34 0.37 0.20
C -1.11 0.87 -0.20
H 3.31 0.34 -0.71
H 2.59 -0.32 0.78
H 2.43 -1.19 -0.76
H 1.07 2.30 0.29
H 1.02 2.38 -1.34
H 0.76 -1.92 0.30
H -1.41 -2.78 1.00
H -3.42 -1.33 0.96
H -3.20 1.02 0.18
H -1.04 1.89 -0.55

19
CN(N)c1ccccc1 conformer 2, 0.36 kcal/mol
C -1.24 0.15 2.04
N -0.85 -0.72 0.95
N -0.29 -1.95 1.38
C -0.13 -0.14 -0.11
C -0.11 1.25 -0.30
C 0.55 1.80 -1.39
C 1.20 0.99 -2.31
C 1.19 -0.39 -2.12
C 0.53 -0.95 -1.04
H -0.39 0.62 2.53
H -1.91 0.93 1.68
H -1.79 -0.45 2.77
H 0.40 -1.78 2.12
H -1.04 -2.51 1.77
H -0.60 1.91 0.40
H 0.55 2.87 -1.51
H 1.72 1.43 -3.16
H 1.69 -1.03 -2.82
H 0.53 -2.02 -0.89

19
CN(N)c1ccccc1 conformer 3, 3.43 kcal/mol
C -0.49 -0.33 2.30
N -0.11 0.70 1.34
N -1.19 1.67 1.31
C 0.13 0.17 0.04
C -0.64 0.50 -1.07
C -0.31 -0.02 -2.32
C 0.77 -0.87 -2.48
C 1.54 -1.20 -1.37
C 1.23 -0.68 -0.12
H -1.47 -0.75 2.07
H 0.25 -1.12 2.30
H -0.51 0.12 3.30
H -1.24 2.01 2.26
H -0.83 2.45 0.78
H -1.50 1.14 -0.96
H -0.92 0.25 -3.18
H 1.02 -1.27 -3.46
H 2.40 -1.85 -1.47
H 1.86 -0.91 0.73